## Geometry, calculated (gas phase, Å, at the energy minimum)

32
C9H15BN3O3P
H 2.5771 -1.3453 0.7576
H -1.7033 -2.6136 -0.3563
H -0.9489 1.5165 -2.1419
H 2.5070 -2.1762 -1.6237
C 0.5707 -1.2769 0.1555
H 3.5955 -0.7927 -1.4578
C 2.5582 -1.1147 -1.3964
C -0.1959 1.7312 -0.1093
C -2.3008 -0.1273 -0.5909
H 2.2680 3.7199 0.5548
H -4.7629 -0.3503 0.3380
H 1.1978 -1.1875 2.8959
O -2.6268 -2.6164 -0.0610
O 0.0598 -2.0465 -0.6442
C -0.2253 -0.7537 1.3260
H 2.0721 0.2315 0.2390
H 1.2379 0.4977 2.3508
N 1.5124 3.4572 -1.3267
P -1.3664 0.6384 0.7915
C 1.5195 3.1949 -0.0221
H -0.0834 -0.0668 3.3600
H 1.9907 -0.5858 -2.1608
H -0.9366 -1.5383 1.5965
N 0.6039 2.8371 -2.0754
H -1.6322 -0.4481 -1.3919
O -4.4372 -1.2488 0.3653
C 1.9998 -0.8266 -0.0145
C -0.2354 1.9919 -1.4856
H -2.9553 0.6583 -0.9786
C 0.5889 -0.3511 2.5528
B -3.1572 -1.3751 -0.0862
N 0.7084 2.3669 0.6394
SMILES: CCC(=O)[C@@H](C)[P@](CB(O)O)c1cnncn1

29
C10H18O
O 0.5862 1.9325 0.7037
H 3.1731 -0.3749 -1.2189
H 0.5912 -1.5327 1.2771
C 1.8447 -1.8844 -0.4293
C -1.3867 1.8634 2.6156
H 1.0476 -0.1368 -2.4422
H -2.2786 0.8192 -1.2518
H -0.6946 -1.7269 -1.4871
H -2.1762 1.6378 3.3301
C 0.4978 -1.9740 0.2794
C -0.2323 1.0570 0.5180
H 2.3922 0.0711 0.2855
H 1.7772 -2.4065 -1.3889
C 2.2311 -0.4299 -0.6714
H 1.4184 1.3544 -1.5797
C -0.5820 -1.2423 -0.5120
H -1.5512 -1.3203 -0.0162
C -0.2272 0.2274 -0.7715
C -1.2810 0.8584 -1.6899
H -2.2815 0.7106 1.0113
H -1.3091 0.3146 -2.6345
H -1.5792 2.8436 2.1840
C 1.1446 0.3084 -1.4466
H -0.4407 1.9242 3.1485
H -1.0362 1.8995 -1.9012
C -1.3274 0.7989 1.5355
H 0.2089 -3.0159 0.4243
H -1.1430 -0.1854 1.9736
H 2.6139 -2.3910 0.1550
SMILES: CCC(=O)C1(C)CCCCC1

44
C16H22N2O2S2
H -0.6133 -1.5524 -1.7499
C 1.2043 0.8480 -2.2867
C -2.3664 -2.7610 -1.3283
H -2.8931 -3.1621 -0.4648
C 4.9968 -0.4104 -2.9760
H 5.6859 0.1872 -3.5657
H -1.0074 0.3533 3.9160
H -3.1618 1.1004 2.0211
H -2.4923 1.9432 -0.0470
H 1.6130 -1.1601 1.9581
C -2.3044 1.4511 2.5922
C -1.3798 0.2612 2.8919
H 0.5492 1.9714 0.1897
C -1.1537 -1.9635 -0.8911
C 0.6460 -1.1309 2.4699
C 3.3098 0.4215 -1.8000
H 0.6084 0.3570 -4.2981
H -0.7120 2.8953 2.2449
C 3.5444 -0.0342 -3.0913
C -1.5566 2.3695 0.3198
H 0.5328 0.9413 2.2078
H 0.8257 -1.0719 3.5471
O -0.1137 -2.2937 2.1551
H -2.3283 3.4859 1.9532
H -0.4370 -2.5798 -0.3451
S 4.9447 0.1416 -1.1922
H -3.0668 -2.1314 -1.8735
N 2.1674 0.8759 -1.3394
H 0.3346 -3.0589 2.5169
S -0.4015 1.4546 -1.9151
C -1.4992 -0.7993 0.0048
N 2.6193 -0.0765 -4.0250
H -2.6894 1.8259 3.5421
H 0.5794 -0.3889 0.0779
C -0.1343 0.0926 2.0182
H -2.0707 -3.5886 -1.9705
C 1.4268 0.3735 -3.5916
C -0.3848 1.4809 -0.0897
H 5.2139 -1.4707 -3.0667
H -1.9599 -0.6597 2.8573
O -2.6459 -0.5353 0.2994
C -1.6829 2.6150 1.8248
C -0.3312 0.0559 0.4856
H -1.4163 3.3272 -0.1860
SMILES: CCC(=O)[C@@H]1[C@H](CO)CCCC[C@@H]1Sc1cnc2c(n1)SC2

35
C13H15ClF3NO2
C -2.7174 -0.9576 1.2011
C -1.5006 0.0582 -0.2196
H 2.4371 1.5753 -0.5913
N -5.1347 -0.1886 0.5609
C 0.9150 -0.7158 -0.5535
O -0.3866 2.5370 0.0046
H -0.8882 -0.0228 1.8952
H -2.1683 1.1905 1.6275
F 2.4939 -2.2912 1.3420
H 1.7796 -0.5624 -1.1978
H -2.2596 0.6226 -0.7599
H -0.2835 0.2742 -1.9489
C 0.3617 -2.1229 -0.7270
C -4.0768 -0.5391 0.8704
C 2.5054 -0.9593 1.2168
F 2.7910 -0.4418 2.3973
H -2.5892 -1.8113 -0.8701
H 1.1471 -2.8587 -0.5695
C -1.9558 -1.4211 -0.0750
C 1.9530 3.6453 -0.9770
C 0.3258 1.7580 -0.5861
H -1.1457 -3.4008 0.1482
C -0.1488 0.3323 -0.8614
H 1.7399 1.8419 -2.1675
H -0.4503 -2.2364 1.2448
H 1.2021 4.2308 -1.5027
H 0.0391 -2.2143 -1.7678
O 1.3303 -0.4595 0.8158
F 3.5049 -0.6651 0.3747
C -0.8017 -2.3704 0.2225
H 2.9327 3.8929 -1.3801
Cl -2.8023 -2.0646 2.5915
H 1.9225 3.9394 0.0691
C -1.7528 0.2462 1.2948
C 1.6813 2.1591 -1.1222
SMILES: CCC(=O)[C@@H]1[C@@H]2C[C@@](Cl)(C#N)[C@@H]2CC[C@@H]1OC(F)(F)F

35
C13H15ClF3NO2
O 0.2797 1.2754 1.5323
H -0.2458 -3.1358 0.1754
C -1.0907 -1.3624 1.0448
C 2.9307 -0.0635 -1.9775
H -1.3851 -1.3090 -1.0670
H 2.0989 -2.2922 0.4284
H 1.5306 -0.9757 1.4495
H -0.1080 3.9877 1.4010
H 1.6094 3.6778 1.2256
C -2.6697 -0.1835 0.2203
O 2.3585 -0.0036 -0.7727
H -0.5073 2.9885 -0.8948
C -0.0538 0.2726 -0.6194
C -1.2572 -0.5817 -0.2578
H -0.8610 -0.6511 1.8380
C 0.2140 1.4332 0.3316
H 0.8149 4.8404 0.1585
H -2.6516 0.6605 0.9069
H -3.4694 -0.0827 -0.5072
F 2.1259 0.3900 -2.9527
C 0.6960 3.8903 0.6749
H -0.1497 0.6774 -1.6285
F 3.2744 -1.3089 -2.3237
C 0.3978 2.7816 -0.3145
C 1.1152 -0.7363 -0.6321
N -3.4167 -3.5544 -0.3567
C -3.0992 -2.6501 0.2910
C 1.2632 -1.6169 0.6091
F 4.0197 0.6813 -1.9627
C -0.0127 -2.4086 0.9573
H 1.1953 2.6721 -1.0554
H 0.1368 -2.9521 1.8893
H 0.9851 -1.3754 -1.5078
C -2.6309 -1.4996 1.0580
Cl -3.4372 -1.4856 2.6386
SMILES: CCC(=O)[C@@H]1[C@@H]2C[C@@](Cl)(C#N)[C@H]2CC[C@@H]1OC(F)(F)F